Vibrations (computed, isolated molecules, harmonic)

CN(C)CO/C=C\CCO, C7H15NO2

Vibrational wavenumbers, cm⁻¹: 14, 40, 66, 86, 149, 167, 225, 240, 255, 258, 310, 352, 397, 425, 442, 540, 571, 669, 742, 839, 864, 912, 928, 987, 1017, 1051, 1077, 1081, 1111, 1120, 1125, 1136, 1194, 1234, 1241, 1248, 1286, 1354, 1359, 1366, 1379, 1396, 1443, 1446, 1459, 1472, 1482, 1489, 1503, 1517, 1521, 1526, 1533, 1711, 2998, 3001, 3005, 3030, 3041, 3079, 3086, 3087, 3089, 3094, 3126, 3128, 3157, 3199, 3782
Zero-point energy: 6.030 eV
Entropy at 298.15 K (vibrations below 60 cm^-1 counted as 60): 454.8 J/(mol K)
Rotational constants (GHz): 2.072, 0.742, 0.642

CN(C)[C@H]1CC[C@@H](C(N)=O)C1, C8H16N2O

Vibrational wavenumbers, cm⁻¹: 13, 42, 82, 90, 108, 163, 233, 243, 279, 286, 331, 339, 415, 460, 498, 540, 587, 600, 634, 762, 797, 848, 883, 932, 973, 988, 994, 1026, 1067, 1078, 1090, 1104, 1109, 1133, 1177, 1206, 1227, 1254, 1266, 1285, 1295, 1303, 1314, 1327, 1340, 1366, 1396, 1437, 1441, 1471, 1492, 1496, 1500, 1501, 1510, 1519, 1521, 1625, 1765, 2872, 2927, 2934, 3031, 3048, 3057, 3071, 3086, 3087, 3103, 3111, 3126, 3135, 3137, 3613, 3757
Zero-point energy: 6.562 eV
Entropy at 298.15 K (vibrations below 60 cm^-1 counted as 60): 457.6 J/(mol K)
Rotational constants (GHz): 2.410, 0.567, 0.511

CC(=O)[C@H]1CC[C@@H](CNC2CCCCCC2)N1, C14H26N2O

Vibrational wavenumbers, cm⁻¹: 16, 29, 48, 58, 83, 106, 145, 156, 170, 185, 200, 220, 243, 269, 299, 325, 348, 392, 416, 448, 463, 486, 509, 516, 584, 591, 601, 660, 740, 783, 797, 807, 831, 854, 863, 877, 892, 902, 922, 931, 947, 975, 993, 1016, 1022, 1029, 1035, 1040, 1051, 1057, 1071, 1109, 1112, 1140, 1152, 1164, 1186, 1201, 1216, 1226, 1230, 1238, 1250, 1271, 1278, 1284, 1306, 1309, 1314, 1328, 1336, 1342, 1351, 1356, 1373, 1379, 1389, 1390, 1394, 1399, 1403, 1407, 1421, 1452, 1466, 1476, 1483, 1488, 1492, 1493, 1497, 1505, 1507, 1512, 1516, 1522, 1766, 2888, 2911, 3013, 3019, 3020, 3024, 3026, 3033, 3047, 3048, 3051, 3054, 3056, 3058, 3063, 3066, 3071, 3076, 3079, 3081, 3107, 3118, 3132, 3161, 3493, 3580
Zero-point energy: 10.707 eV
Entropy at 298.15 K (vibrations below 60 cm^-1 counted as 60): 558.6 J/(mol K)
Rotational constants (GHz): 0.822, 0.225, 0.194

O=N[C@H](Br)CC1CC1, C5H8BrNO

Vibrational wavenumbers, cm⁻¹: 57, 82, 115, 169, 209, 264, 329, 381, 537, 592, 694, 776, 797, 821, 848, 921, 955, 994, 1052, 1057, 1083, 1141, 1153, 1203, 1214, 1227, 1235, 1289, 1352, 1433, 1471, 1479, 1521, 1620, 3037, 3095, 3098, 3144, 3149, 3181, 3232, 3244
Zero-point energy: 3.425 eV
Entropy at 298.15 K (vibrations below 60 cm^-1 counted as 60): 394.0 J/(mol K)
Rotational constants (GHz): 2.271, 0.898, 0.753

N[C@@H]1C=C[C@@H]([C@H]2CO2)C=C1, C8H11NO

Vibrational wavenumbers, cm⁻¹: 46, 76, 155, 165, 266, 303, 312, 393, 446, 493, 518, 577, 640, 741, 759, 838, 858, 868, 895, 913, 949, 992, 997, 1008, 1030, 1090, 1104, 1131, 1140, 1163, 1181, 1182, 1191, 1218, 1269, 1285, 1348, 1367, 1394, 1416, 1440, 1451, 1532, 1655, 1684, 1729, 3006, 3014, 3110, 3130, 3147, 3154, 3175, 3183, 3206, 3485, 3574
Zero-point energy: 4.859 eV
Entropy at 298.15 K (vibrations below 60 cm^-1 counted as 60): 395.3 J/(mol K)
Rotational constants (GHz): 3.813, 0.753, 0.665

C[C@H](COc1cnnnc1)c1c2c(cn1C)CCCS2, C14H18N4OS

Vibrational wavenumbers, cm⁻¹: 30, 42, 62, 74, 82, 102, 129, 140, 164, 182, 207, 216, 231, 267, 288, 294, 310, 326, 356, 381, 400, 423, 428, 500, 503, 556, 568, 572, 589, 614, 658, 663, 692, 700, 746, 774, 838, 843, 855, 905, 910, 919, 948, 953, 956, 987, 1032, 1044, 1062, 1066, 1071, 1093, 1098, 1102, 1126, 1151, 1152, 1164, 1191, 1201, 1211, 1220, 1277, 1289, 1307, 1323, 1329, 1360, 1373, 1378, 1386, 1402, 1406, 1419, 1421, 1427, 1459, 1472, 1482, 1486, 1496, 1496, 1502, 1510, 1521, 1526, 1545, 1576, 1599, 1604, 3025, 3039, 3040, 3043, 3046, 3053, 3070, 3074, 3090, 3112, 3114, 3115, 3127, 3132, 3150, 3189, 3198, 3251
Zero-point energy: 8.468 eV
Entropy at 298.15 K (vibrations below 60 cm^-1 counted as 60): 576.6 J/(mol K)
Rotational constants (GHz): 0.411, 0.351, 0.272